Calculated conformers (gas phase, atoms numbered as in the SMILES, hydrogens last, ±0.4 kJ/mol):

CO[C@@H]1C[C@H](Br)NC[C@H]1C#N

{"conformer": "1", "shape": "C1-O2-C3-C4 -169°", "relative_energy_kj_per_mol": 0.00}
{"conformer": "2", "shape": "C1-O2-C3-C4 -82°; O2 on C3 equatorial; Br6 on C5 equatorial; C10 on C9 equatorial", "relative_energy_kj_per_mol": 0.86}
{"conformer": "3", "shape": "C1-O2-C3-C4 -73°", "relative_energy_kj_per_mol": 4.49}
{"conformer": "4", "shape": "C1-O2-C3-C4 61°; O2 on C3 equatorial; Br6 on C5 equatorial; C10 on C9 equatorial", "relative_energy_kj_per_mol": 9.46}
{"conformer": "5", "shape": "C1-O2-C3-C4 74°", "relative_energy_kj_per_mol": 10.02}

CO[C@@H]1C[C@@H](C#CCc2nnon2)[C@H](NCc2ccccc2)C1

{"conformer": "1", "shape": "C1-O2-C3-C4 -170°; C7-C8-C9-N10 61°; C5-C14-N15-C16 63°; C14-N15-C16-C17 68°; N15-C16-C17-C18 47°", "relative_energy_kj_per_mol": 0.00}
{"conformer": "2", "shape": "C1-O2-C3-C4 -79°; C7-C8-C9-N10 69°; C5-C14-N15-C16 73°; C14-N15-C16-C17 67°; N15-C16-C17-C18 57°", "relative_energy_kj_per_mol": 3.35}
{"conformer": "3", "shape": "C1-O2-C3-C4 -75°; C7-C8-C9-N10 -63°; C5-C14-N15-C16 169°; C14-N15-C16-C17 -71°; N15-C16-C17-C18 -38°", "relative_energy_kj_per_mol": 4.15}
{"conformer": "4", "shape": "C1-O2-C3-C4 -172°; C7-C8-C9-N10 -63°; C5-C14-N15-C16 66°; C14-N15-C16-C17 -177°; N15-C16-C17-C18 -52°", "relative_energy_kj_per_mol": 4.19}
{"conformer": "5", "shape": "C1-O2-C3-C4 -71°; C7-C8-C9-N10 62°; C5-C14-N15-C16 78°; C14-N15-C16-C17 59°; N15-C16-C17-C18 -110°", "relative_energy_kj_per_mol": 4.70}

CO[C@@H]1C[C@H](C#CCc2nnon2)[C@H](NCc2ccccc2)C1

{"conformer": "1", "shape": "C1-O2-C3-C4 -173°; C7-C8-C9-N10 75°; C5-C14-N15-C16 57°; C14-N15-C16-C17 66°; N15-C16-C17-C18 48°", "relative_energy_kj_per_mol": 0.00}
{"conformer": "2", "shape": "C1-O2-C3-C4 -173°; C7-C8-C9-N10 179°; C5-C14-N15-C16 180°; C14-N15-C16-C17 -68°; N15-C16-C17-C18 135°", "relative_energy_kj_per_mol": 2.17}
{"conformer": "3", "shape": "C1-O2-C3-C4 -77°; C7-C8-C9-N10 46°; C5-C14-N15-C16 179°; C14-N15-C16-C17 -67°; N15-C16-C17-C18 -52°", "relative_energy_kj_per_mol": 4.37}
{"conformer": "4", "shape": "C1-O2-C3-C4 -174°; C7-C8-C9-N10 51°; C5-C14-N15-C16 -178°; C14-N15-C16-C17 173°; N15-C16-C17-C18 84°", "relative_energy_kj_per_mol": 4.85}
{"conformer": "5", "shape": "C1-O2-C3-C4 -175°; C7-C8-C9-N10 71°; C5-C14-N15-C16 69°; C14-N15-C16-C17 -180°; N15-C16-C17-C18 -141°", "relative_energy_kj_per_mol": 7.29}

CO[C@H]1C[C@@H](C#CCc2nnon2)[C@H](NCc2ccccc2)C1

{"conformer": "1", "shape": "C1-O2-C3-C4 169°; C7-C8-C9-N10 -62°; C5-C14-N15-C16 165°; C14-N15-C16-C17 -64°; N15-C16-C17-C18 101°", "relative_energy_kj_per_mol": 0.00}
{"conformer": "2", "shape": "C1-O2-C3-C4 175°; C7-C8-C9-N10 -50°; C5-C14-N15-C16 58°; C14-N15-C16-C17 70°; N15-C16-C17-C18 33°", "relative_energy_kj_per_mol": 3.30}
{"conformer": "3", "shape": "C1-O2-C3-C4 174°; C7-C8-C9-N10 57°; C5-C14-N15-C16 71°; C14-N15-C16-C17 57°; N15-C16-C17-C18 48°", "relative_energy_kj_per_mol": 5.08}
{"conformer": "4", "shape": "C1-O2-C3-C4 72°; C7-C8-C9-N10 63°; C5-C14-N15-C16 153°; C14-N15-C16-C17 -74°; N15-C16-C17-C18 -49°", "relative_energy_kj_per_mol": 6.61}
{"conformer": "5", "shape": "C1-O2-C3-C4 165°; C7-C8-C9-N10 65°; C5-C14-N15-C16 174°; C14-N15-C16-C17 -172°; N15-C16-C17-C18 -56°", "relative_energy_kj_per_mol": 7.25}

CO[C@@H]1C[C@@H](C#N)[C@](S)(C(=O)n2cccc2)C1

{"conformer": "1", "shape": "C1-O2-C3-C4 -79°; C5-C8-S9-H25 -61°; C5-C8-C10-O11 11°; C8-C10-N12-C13 -4°", "relative_energy_kj_per_mol": 0.00}
{"conformer": "2", "shape": "C1-O2-C3-C4 -168°; C5-C8-S9-H25 -60°; C5-C8-C10-O11 11°; C8-C10-N12-C13 176°", "relative_energy_kj_per_mol": 0.11}
{"conformer": "3", "shape": "C1-O2-C3-C4 -174°; C5-C8-S9-H25 52°; C5-C8-C10-O11 13°; C8-C10-N12-C13 166°", "relative_energy_kj_per_mol": 1.96}
{"conformer": "4", "shape": "C1-O2-C3-C4 -174°; C5-C8-S9-H25 60°; C5-C8-C10-O11 -128°; C8-C10-N12-C13 10°", "relative_energy_kj_per_mol": 8.64}

CO[C@@H]1C[C@H](C#N)[C@](S)(C(=O)n2cccc2)C1

{"conformer": "1", "shape": "C1-O2-C3-C4 -175°; C5-C8-S9-H25 -62°; C5-C8-C10-O11 13°; C8-C10-N12-C13 -13°", "relative_energy_kj_per_mol": 0.00}
{"conformer": "2", "shape": "C1-O2-C3-C4 -72°; C5-C8-S9-H25 -62°; C5-C8-C10-O11 7°; C8-C10-N12-C13 -5°", "relative_energy_kj_per_mol": 1.93}
{"conformer": "3", "shape": "C1-O2-C3-C4 -175°; C5-C8-S9-H25 172°; C5-C8-C10-O11 -129°; C8-C10-N12-C13 13°", "relative_energy_kj_per_mol": 8.29}
{"conformer": "4", "shape": "C1-O2-C3-C4 -76°; C5-C8-S9-H25 -66°; C5-C8-C10-O11 22°; C8-C10-N12-C13 -17°", "relative_energy_kj_per_mol": 8.36}
{"conformer": "5", "shape": "C1-O2-C3-C4 -174°; C5-C8-S9-H25 -67°; C5-C8-C10-O11 21°; C8-C10-N12-C13 -18°", "relative_energy_kj_per_mol": 8.68}